A relaxed molecule: calculated positions (Å); atoms in the order of the SMILES, hydrogens last

**COc1ccc(NC(=S)NC2CCC2)cc1**

atom x y z
C1 -0.531 -1.574 5.119
O2 -0.660 -0.367 4.392
C3 0.067 -0.255 3.252
C4 -0.089 0.942 2.548
C5 0.616 1.160 1.380
C6 1.469 0.175 0.873
N7 2.202 0.394 -0.319
C8 1.684 0.639 -1.557
S9 2.698 0.881 -2.860
N10 0.341 0.666 -1.640
C11 -0.371 0.844 -2.878
C12 -1.889 1.059 -2.771
C13 -2.029 0.259 -4.086
C14 -0.642 -0.363 -3.801
C15 1.616 -1.015 1.573
C16 0.932 -1.233 2.768
H17 0.495 -1.720 5.462
H18 -0.839 -2.430 4.518
H19 -1.188 -1.477 5.976
H20 -0.753 1.695 2.949
H21 0.519 2.099 0.852
H22 3.200 0.274 -0.316
H23 -0.191 0.376 -0.836
H24 0.111 1.641 -3.440
H25 -2.300 0.492 -1.933
H26 -2.258 2.081 -2.730
H27 -1.998 0.917 -4.953
H28 -2.877 -0.413 -4.178
H29 0.046 -0.524 -4.626
H30 -0.734 -1.276 -3.214
H31 2.272 -1.781 1.183
H32 1.073 -2.164 3.294